# Computed geometry and vibrations (isolated molecules, Å, at the energy minimum)

## CO[C@H]1c2cc(C#N)ccc2[C@@H]([N+](=O)[O-])O[C@@H]1Cl, C11H9ClN2O4

27
C11H9ClN2O4
C 0.326 -3.094 1.724
O 0.597 -1.721 1.479
C 0.435 -1.328 0.143
C -0.372 -0.048 0.088
C -1.363 0.185 1.035
C -2.124 1.349 0.974
C -3.151 1.578 1.950
N -3.984 1.761 2.734
C -1.895 2.295 -0.028
C -0.900 2.069 -0.963
C -0.137 0.901 -0.905
C 0.941 0.646 -1.928
N 1.981 1.780 -1.823
O 2.992 1.572 -1.184
O 1.681 2.818 -2.388
O 1.563 -0.578 -1.831
C 1.776 -1.061 -0.514
Cl 2.721 -2.537 -0.693
H -0.705 -3.337 1.456
H 0.466 -3.248 2.789
H 1.006 -3.740 1.170
H -0.074 -2.106 -0.437
H -1.526 -0.532 1.826
H -2.491 3.194 -0.066
H -0.704 2.799 -1.735
H 0.570 0.747 -2.944
H 2.372 -0.365 0.071

Vibrational wavenumbers, cm⁻¹: 36, 55, 62, 70, 101, 118, 128, 153, 162, 204, 241, 275, 290, 309, 329, 353, 398, 413, 436, 461, 474, 533, 566, 585, 609, 661, 691, 722, 744, 795, 840, 875, 899, 924, 927, 975, 993, 998, 1020, 1113, 1139, 1167, 1176, 1185, 1188, 1229, 1243, 1244, 1262, 1298, 1310, 1317, 1328, 1361, 1379, 1393, 1396, 1448, 1484, 1502, 1520, 1532, 1618, 1630, 1660, 2284, 3015, 3021, 3101, 3125, 3131, 3156, 3205, 3218, 3219
Zero-point energy: 121.5 kcal/mol
Entropy at 298.15 K (vibrations below 60 cm^-1 counted as 60): 537.8 J/(mol K)
Rotational constants (GHz): 0.499, 0.317, 0.205

## CC(C)(C)COC(=N)CCCl, C8H16ClNO

27
C8H16ClNO
C -1.081 2.511 1.355
C -1.028 1.196 0.579
C -1.194 1.473 -0.913
C -2.135 0.266 1.067
C 0.335 0.579 0.847
O 0.435 -0.651 0.118
C 1.632 -1.258 0.153
N 2.589 -0.800 0.847
C 1.618 -2.492 -0.710
C 1.110 -2.222 -2.112
Cl 2.155 -1.044 -2.954
H -0.300 3.195 1.022
H -0.954 2.342 2.425
H -2.044 2.999 1.203
H -0.395 2.120 -1.279
H -2.147 1.968 -1.102
H -1.169 0.548 -1.487
H -2.033 0.067 2.135
H -3.112 0.721 0.900
H -2.107 -0.686 0.539
H 1.139 1.242 0.524
H 0.477 0.373 1.909
H 3.411 -1.383 0.729
H 0.952 -3.226 -0.249
H 2.619 -2.916 -0.746
H 1.113 -3.128 -2.710
H 0.112 -1.796 -2.092

Vibrational wavenumbers, cm⁻¹: 18, 35, 67, 92, 113, 175, 211, 226, 259, 265, 267, 307, 336, 362, 409, 413, 456, 520, 581, 661, 698, 769, 855, 873, 940, 947, 954, 957, 959, 963, 968, 1051, 1058, 1077, 1083, 1129, 1183, 1238, 1242, 1260, 1309, 1324, 1326, 1370, 1383, 1402, 1402, 1425, 1445, 1468, 1485, 1488, 1493, 1494, 1502, 1512, 1517, 1528, 1713, 3026, 3028, 3032, 3044, 3045, 3094, 3100, 3103, 3104, 3105, 3108, 3116, 3117, 3120, 3169, 3527
Zero-point energy: 147.8 kcal/mol
Entropy at 298.15 K (vibrations below 60 cm^-1 counted as 60): 477.6 J/(mol K)
Rotational constants (GHz): 1.480, 0.498, 0.450

## CN[C@]12CS[C@H](Nc3ncon3)[C@@H]1CCCCCN2, C12H21N5OS

40
C12H21N5OS
C -2.172 0.868 2.172
N -1.025 0.809 1.271
C -1.005 -0.281 0.295
C -1.095 -1.644 1.003
S 0.557 -2.094 1.604
C 1.389 -0.733 0.682
N 1.815 0.357 1.528
C 2.883 0.151 2.352
N 3.914 -0.706 2.019
C 4.712 -0.541 3.020
O 4.297 0.321 3.936
N 3.039 0.786 3.489
C 0.377 -0.287 -0.380
C 0.819 0.993 -1.084
C -0.047 1.463 -2.255
C -0.395 0.373 -3.281
C -1.805 -0.200 -3.149
C -2.126 -0.950 -1.861
N -2.091 -0.089 -0.672
H -2.150 1.829 2.682
H -2.094 0.097 2.934
H -3.145 0.778 1.677
H -1.005 1.665 0.730
H -1.428 -2.391 0.285
H -1.801 -1.630 1.829
H 2.276 -1.156 0.219
H 1.026 0.811 1.974
H 5.662 -1.018 3.187
H 0.361 -1.096 -1.113
H 0.925 1.800 -0.358
H 1.831 0.807 -1.455
H -0.971 1.905 -1.883
H 0.505 2.262 -2.753
H 0.342 -0.434 -3.237
H -0.313 0.793 -4.284
H -1.986 -0.884 -3.983
H -2.523 0.617 -3.248
H -3.131 -1.365 -1.956
H -1.456 -1.811 -1.757
H -2.966 -0.175 -0.176

Vibrational wavenumbers, cm⁻¹: 27, 43, 58, 65, 89, 124, 153, 162, 180, 212, 228, 258, 263, 272, 297, 320, 352, 365, 401, 423, 428, 462, 474, 511, 533, 579, 604, 655, 690, 715, 724, 756, 774, 782, 788, 808, 856, 864, 880, 884, 910, 912, 913, 938, 965, 981, 1010, 1014, 1030, 1058, 1065, 1072, 1114, 1124, 1130, 1148, 1153, 1157, 1172, 1175, 1203, 1214, 1241, 1243, 1263, 1268, 1294, 1303, 1314, 1319, 1334, 1340, 1373, 1392, 1396, 1404, 1407, 1411, 1419, 1458, 1468, 1476, 1481, 1492, 1495, 1500, 1503, 1507, 1512, 1524, 1528, 1562, 1641, 2993, 3007, 3017, 3021, 3027, 3042, 3058, 3063, 3067, 3074, 3076, 3084, 3095, 3096, 3128, 3132, 3136, 3272, 3506, 3513, 3548
Zero-point energy: 216.4 kcal/mol
Entropy at 298.15 K (vibrations below 60 cm^-1 counted as 60): 560.3 J/(mol K)
Rotational constants (GHz): 0.657, 0.211, 0.194

## CC(=O)Nc1ccc(SC=O)cc1OC(F)(F)F, C10H8F3NO3S

26
C10H8F3NO3S
C -2.859 -1.896 2.457
C -1.608 -1.061 2.342
O -1.044 -0.593 3.309
N -1.194 -0.858 1.046
C -0.113 -0.098 0.602
C 0.822 0.513 1.438
C 1.883 1.221 0.887
C 2.031 1.338 -0.491
S 3.380 2.265 -1.147
C 4.254 1.011 -2.043
O 3.926 -0.137 -2.168
C 1.103 0.737 -1.339
C 0.051 0.041 -0.782
O -0.867 -0.626 -1.607
C -1.798 0.150 -2.209
F -2.629 -0.653 -2.846
F -1.270 0.998 -3.085
F -2.493 0.870 -1.329
H -2.991 -2.576 1.618
H -3.719 -1.229 2.504
H -2.812 -2.459 3.384
H -1.735 -1.294 0.321
H 0.712 0.421 2.504
H 2.610 1.680 1.541
H 5.161 1.437 -2.497
H 1.199 0.799 -2.411

Vibrational wavenumbers, cm⁻¹: 19, 26, 36, 43, 56, 67, 86, 93, 131, 166, 200, 231, 251, 277, 298, 353, 365, 418, 442, 463, 505, 524, 534, 560, 595, 610, 634, 645, 653, 690, 705, 756, 762, 838, 860, 876, 903, 932, 957, 979, 990, 1021, 1058, 1115, 1144, 1212, 1223, 1250, 1258, 1284, 1294, 1301, 1343, 1367, 1407, 1439, 1477, 1498, 1511, 1560, 1634, 1652, 1738, 1770, 2978, 3056, 3133, 3168, 3202, 3229, 3259, 3637
Zero-point energy: 109.7 kcal/mol
Entropy at 298.15 K (vibrations below 60 cm^-1 counted as 60): 571.7 J/(mol K)
Rotational constants (GHz): 0.475, 0.262, 0.188